Computed proton affinities (gas phase, 298.15 K, machine-learned potential, ±0.5 kcal/mol)

**Fc1nnnn1C(F)F**

| ion formed | atom | proton affinity (kcal/mol) |
| --- | --- | --- |
| Fc1n[nH+]nn1C(F)F | N | 190.2 |
| Fc1[nH+]nnn1C(F)F | N | 189.4 |
| Fc1nn[nH+]n1C(F)F | N | 175.9 |

**C=CC=C(C=O)C1CO1**

| ion formed | atom | proton affinity (kcal/mol) |
| --- | --- | --- |
| C=CC=C(C=[OH+])C1CO1 | O | 210.1 |

**FCN1CCCC(S)C1**

| ion formed | atom | proton affinity (kcal/mol) |
| --- | --- | --- |
| FC[NH+]1CCCC(S)C1 | N | 217.7 |

**CN(C)C(C)(C)CC#N**

| ion formed | atom | proton affinity (kcal/mol) |
| --- | --- | --- |
| C[NH+](C)C(C)(C)CC#N | N | 227.4 |
| CN(C)C(C)(C)CC#[NH+] | N | 198.3 |

**CNC(=O)NCC=O**

| ion formed | atom | proton affinity (kcal/mol) |
| --- | --- | --- |
| CNC(=[OH+])NCC=O | O | 217.6 |

**CC(=O)C1CC1**

| ion formed | atom | proton affinity (kcal/mol) |
| --- | --- | --- |
| CC(=[OH+])C1CC1 | O | 203.2 |

**CON1CCC(F)CC1**

| ion formed | atom | proton affinity (kcal/mol) |
| --- | --- | --- |
| CO[NH+]1CCC(F)CC1 | N | 219.2 |